Computed isomers (isolated molecules, 298.15 K):

C10H8FN3O2 (±3 kJ/mol)

isomer: relative enthalpy (kJ/mol)
CC(=O)c1[nH]cc2c(C(N)=O)c(F)ncc12: 0
O=CO[C@H](c1cccnc1)c1nc[nH]c1F: 130
O=[N+]([O-])c1ccc(-c2cc(CF)n[nH]2)cc1: 377

C10H18F3P (±1 kJ/mol)

CP(C)[C@H]1CCCCC[C@@H]1C(F)(F)F: 0
CP(C)[C@H]1CCCCC[C@H]1C(F)(F)F: 11

C7H9NO3 (±2 kJ/mol)

C=C(/C=C\NC(C)=O)C(=O)O: 0
C=C(/C=C/OC(C)=O)C(N)=O: 37
C=C(/C=C/C(=O)OC)C(N)=O: 42
CC(=O)NCC#CCC(=O)O: 88
CC(=O)O[C@H](CC#N)[C@@H]1CO1: 127
C=C(C=O)CO/C=C\C(N)=O: 128
COC(=O)C#CCNC(C)=O: 149
C=C[C@H](C#N)OC(=O)COC: 172
CC(=O)NCC#COC(C)=O: 173
C=C(/C=C/[N+](=O)[O-])CC(C)=O: 371
O=C=C(C[N+](=O)[O-])C1CCC1: 435
C=C/C=C/OCC(=C)[N+](=O)[O-]: 475